Calculated deprotonation enthalpy by substituent (gas phase, 298.15 K, ±0.02 eV)

substituent	molecule	product	deprotonation enthalpy (eV)
vinyl	C=CCS(=O)(=O)NCC(C)=O	C=C[CH-]S(=O)(=O)NCC(C)=O	15.285
chloro	CC(=O)CNS(=O)(=O)CCl	CC(=O)CNS(=O)(=O)[CH-]Cl	15.453
benzyl	CC(=O)CNS(=O)(=O)CCc1ccccc1	CC(=O)CNS(=O)(=O)[CH-]Cc1ccccc1	15.657
carbamoyl	CC(=O)CNS(=O)(=O)CC(N)=O	CC(=O)CNS(=O)(=O)[CH-]C(N)=O	14.808
cyano	CC(=O)CNS(=O)(=O)CC#N	CC(=O)CNS(=O)(=O)[CH-]C#N	14.495
H	CC(=O)CNS(C)(=O)=O	[CH2-]S(=O)(=O)NCC(C)=O	15.703
methylsulfonyl	CC(=O)CNS(=O)(=O)CS(C)(=O)=O	CC(=O)CNS(=O)(=O)[CH-]S(C)(=O)=O	14.486
formyl	CC(=O)CNS(=O)(=O)CC=O	CC(=O)CNS(=O)(=O)[CH-]C=O	14.348
nitro	CC(=O)CNS(=O)(=O)C[N+](=O)[O-]	CC(=O)CNS(=O)(=O)[CH-][N+](=O)[O-]	14.389
cyclopropyl	CC(=O)CNS(=O)(=O)CC1CC1	CC(=O)CNS(=O)(=O)[CH-]C1CC1	15.673
methyl	CCS(=O)(=O)NCC(C)=O	C[CH-]S(=O)(=O)NCC(C)=O	15.837
ethynyl	C#CCS(=O)(=O)NCC(C)=O	C#C[CH-]S(=O)(=O)NCC(C)=O	14.986
methylthio	CSCS(=O)(=O)NCC(C)=O	CS[CH-]S(=O)(=O)NCC(C)=O	15.203
methoxycarbonyl	COC(=O)CS(=O)(=O)NCC(C)=O	COC(=O)[CH-]S(=O)(=O)NCC(C)=O	14.735
acetyl	CC(=O)CNS(=O)(=O)CC(C)=O	CC(=O)[CH-]S(=O)(=O)NCC(C)=O	14.588
aminomethyl	CC(=O)CNS(=O)(=O)CCN	CC(=O)CNS(=O)(=O)[CH-]CN	15.934
ethyl	CCCS(=O)(=O)NCC(C)=O	CC[CH-]S(=O)(=O)NCC(C)=O	15.854
isopropyl	CC(=O)CNS(=O)(=O)CC(C)C	CC(=O)CNS(=O)(=O)[CH-]C(C)C	15.822
mercapto	CC(=O)CNS(=O)(=O)CS	CC(=O)CNS(=O)(=O)[CH-]S	15.322
carboxy	CC(=O)CNS(=O)(=O)CC(=O)O	CC(=O)CNS(=O)(=O)[CH-]C(=O)O	14.454
phenyl	CC(=O)CNS(=O)(=O)Cc1ccccc1	CC(=O)CNS(=O)(=O)[CH-]c1ccccc1	15.204
tert-butyl	CC(=O)CNS(=O)(=O)CC(C)(C)C	CC(=O)CNS(=O)(=O)[CH-]C(C)(C)C	15.779
fluoro	CC(=O)CNS(=O)(=O)CF	CC(=O)CNS(=O)(=O)[CH-]F	15.714
methoxy	COCS(=O)(=O)NCC(C)=O	CO[CH-]S(=O)(=O)NCC(C)=O	15.797
acetoxy	CC(=O)CNS(=O)(=O)COC(C)=O	CC(=O)CNS(=O)(=O)[CH-]OC(C)=O	15.669
dimethylamino	CC(=O)CNS(=O)(=O)CN(C)C	CC(=O)CNS(=O)(=O)[CH-]N(C)C	15.929
trifluoromethyl	CC(=O)CNS(=O)(=O)CC(F)(F)F	CC(=O)CNS(=O)(=O)[CH-]C(F)(F)F	14.950
hydroxymethyl	CC(=O)CNS(=O)(=O)CCO	CC(=O)CNS(=O)(=O)[CH-]CO	15.535
hydroxy	CC(=O)CNS(=O)(=O)CO	CC(=O)CNS(=O)(=O)[CH-]O	16.019
bromo	CC(=O)CNS(=O)(=O)CBr	CC(=O)CNS(=O)(=O)[CH-]Br	15.319
acetamido	CC(=O)CNS(=O)(=O)CNC(C)=O	CC(=O)CNS(=O)(=O)[CH-]NC(C)=O	15.657